**Geometry (computed, isolated molecules, Å, at the energy minimum)**

OB(O)[C@H]1C=C[C@H](CCl)C=C1, C7H10BClO2:

Rotational constants (GHz): 2.612, 0.422, 0.394

21
OB(O)[C@H]1C=C[C@H](CCl)C=C1 C7H10BClO2
Cl 3.068 1.514 -2.343
H 0.158 -1.721 -1.869
H 2.069 -0.500 -0.612
H 1.742 -0.274 -3.064
H -0.463 2.101 1.259
C -1.075 -0.873 -0.410
H 0.782 1.192 -2.777
O -2.423 -1.318 2.423
C 1.563 0.549 -2.378
H -2.297 -1.789 3.250
C 1.189 0.032 -0.991
H 1.564 1.977 -0.013
C 0.850 1.164 -0.065
H -1.852 -1.611 -0.567
C -0.283 1.230 0.639
B -1.308 -0.631 2.058
C 0.046 -0.936 -1.130
C -1.314 0.145 0.669
H -2.315 0.569 0.542
O -0.215 -0.666 2.870
H 0.515 -0.156 2.509

OB(O)[C@H]1C=C[C@H](Cl)C=C1, C6H8BClO2:

Rotational constants (GHz): 3.006, 0.582, 0.540

18
OB(O)[C@H]1C=C[C@H](Cl)C=C1 C6H8BClO2
C -0.434 -1.191 -1.293
Cl -0.476 0.104 -3.652
O 0.930 0.728 2.897
H -0.799 -2.082 -1.787
H -1.294 -1.061 1.536
H 2.002 -0.192 0.638
C 0.397 -1.283 -0.252
C 0.919 -0.105 0.503
O -0.916 -0.578 2.275
H 1.066 2.082 0.220
H -0.401 2.256 -1.691
H 0.440 0.776 3.721
C -0.864 0.115 -1.871
C -0.202 1.292 -1.242
H -1.948 0.217 -1.864
B 0.276 -0.003 1.957
H 0.688 -2.266 0.098
C 0.617 1.189 -0.194

OB(O)[C@H]1C=C[C@@H](c2ccc(Cl)cc2)C=C1, C12H12BClO2:

Rotational constants (GHz): 0.948, 0.245, 0.214

28
OB(O)[C@H]1C=C[C@@H](c2ccc(Cl)cc2)C=C1 C12H12BClO2
C 0.282 -1.857 -0.292
C 2.197 1.559 -2.561
H 2.923 1.626 -3.358
H -0.380 -0.568 3.328
H -0.412 3.293 -1.266
H 1.632 0.126 2.211
H -2.147 -0.262 -0.391
C 0.313 2.501 -1.379
H -1.597 -2.479 2.317
C 1.261 0.392 -0.652
O -3.369 -0.510 2.515
C -1.291 -1.676 1.640
H -0.399 1.374 0.293
O -2.784 -0.041 0.294
C -0.831 -2.245 0.334
H 2.245 -1.253 0.228
H -4.061 0.125 2.314
H 2.934 -0.301 -1.803
C 2.194 0.481 -1.683
C 0.907 -0.479 1.680
C 1.251 2.561 -2.401
H -1.461 -2.995 -0.131
C -0.209 -0.866 2.300
Cl 1.245 3.911 -3.486
H 0.540 -2.293 -1.251
B -2.542 -0.712 1.455
C 0.325 1.416 -0.510
C 1.236 -0.828 0.256

O[C@H]1C=C[C@@H]([C@@H]2CO2)C=C1, C8H10O2:

Rotational constants (GHz): 2.110, 1.254, 1.152

20
O[C@H]1C=C[C@@H]([C@@H]2CO2)C=C1 C8H10O2
H -1.279 0.267 2.721
H -1.364 1.498 -0.193
H -0.653 -1.124 -3.235
H -0.876 -2.288 -1.033
H -0.694 -1.890 1.755
H 1.216 -1.966 0.190
H 1.695 2.194 0.236
C 0.574 -1.084 0.118
O -1.169 2.116 0.524
O -1.238 -0.247 -1.389
C -0.251 -0.654 -2.347
H 0.545 0.063 -2.498
C -0.368 -1.330 -1.056
H 2.281 0.043 -0.739
C 1.098 1.315 0.440
C -0.604 0.206 1.877
C 1.416 0.137 -0.095
C -0.281 -0.974 1.350
H 0.082 2.215 2.085
C -0.128 1.503 1.288

O[C@H]1C=C[C@H]([C@@H]2CO2)C=C1, C8H10O2:

Rotational constants (GHz): 3.827, 0.753, 0.665

20
O[C@H]1C=C[C@H]([C@@H]2CO2)C=C1 C8H10O2
H -1.572 1.534 -0.247
H -3.810 0.892 0.711
H -0.312 -0.639 -2.206
H -1.038 -1.456 0.057
C 1.442 0.273 1.167
C 0.169 -0.124 1.194
O 3.446 -0.371 0.001
C 0.194 -0.372 -1.287
H 1.968 0.492 2.087
H 2.008 0.069 -2.250
C -0.625 -0.445 -0.035
O -2.870 0.039 -0.996
C -1.815 0.481 -0.142
H -3.225 -0.840 0.908
C -3.116 0.118 0.413
C 1.467 0.026 -1.313
H 3.182 -1.292 0.072
H 2.608 1.427 -0.188
H -0.346 -0.213 2.144
C 2.245 0.402 -0.091

O[C@H]1C=C[C@@H](CF)C=C1, C7H9FO:

Rotational constants (GHz): 3.504, 0.986, 0.874

18
O[C@H]1C=C[C@@H](CF)C=C1 C7H9FO
H -1.509 1.747 0.488
H 0.927 1.471 -2.413
H 1.453 -0.726 2.180
H -1.231 0.508 -1.725
C -0.415 0.536 -0.993
C -0.990 0.805 0.363
H 1.305 1.818 -0.706
F -0.218 2.852 -1.513
C 0.502 1.669 -1.429
C 0.336 -0.759 -1.055
H 0.815 -1.003 -1.996
O 0.828 -1.439 2.339
C 0.436 -1.604 -0.029
H 0.996 -2.525 -0.131
H -0.859 -2.164 1.565
H -1.319 0.210 2.349
C -0.888 -0.042 1.388
C -0.170 -1.353 1.317